Reaction enthalpies from bond strengths, computed (gas phase, 298.15 K, bond dissociation enthalpies in kJ/mol, machine-learned potential, ±2 kJ/mol):

C=CC(OC#N)C1CCC1 + [H][H] -> C=CCOC#N + C1CCC1: ΔH -8.1 kJ/mol
  broken: C-C in C=CC(OC#N)C1CCC1 333.6, H-H in [H][H] 435.4
  formed: C-H in C=CCOC#N 359.5, C-H in C1CCC1 417.6

OCc1ccc2nc(Br)[nH]c2c1 + F -> OCc1ccc2nc(F)[nH]c2c1 + Br: ΔH 11.1 kJ/mol
  broken: C-Br in OCc1ccc2nc(Br)[nH]c2c1 348.9, F-H in F 570.3
  formed: C-F in OCc1ccc2nc(F)[nH]c2c1 543.4, Br-H in Br 364.7

O=C(O)C1CC=CCC1 + F -> O=C(O)C1CC=CCC1F + [H][H]: ΔH 73.1 kJ/mol
  broken: C-H in O=C(O)C1CC=CCC1 416.6, F-H in F 570.3
  formed: C-F in O=C(O)C1CC=CCC1F 478.4, H-H in [H][H] 435.4

CC(=O)OC(C)C=O + ClCl -> O=CCl + CC(=O)OC(C)Cl: ΔH -118.2 kJ/mol
  broken: C-C in CC(=O)OC(C)C=O 336.0, Cl-Cl in ClCl 242.0
  formed: C-Cl in O=CCl 347.1, C-Cl in CC(=O)OC(C)Cl 349.1